Bonds broken and formed, calculated (isolated molecules, 298.15 K, bond dissociation enthalpies in kJ/mol, machine-learned potential, ±2 kJ/mol)

FC(F)(F)c1ncccn1 + [H][H] (hydrogen) -> FC(F)c1ncccn1 + F (hydrogen fluoride): ΔH -37.7 kJ/mol
  broken: C-F in FC(F)(F)c1ncccn1 492.0, H-H in [H][H] (hydrogen) 435.4
  formed: C-H in FC(F)c1ncccn1 394.8, F-H in F (hydrogen fluoride) 570.3

FC(F)c1ccncn1 + O (water) -> Oc1nccc(C(F)F)n1 + [H][H] (hydrogen): ΔH 23.1 kJ/mol
  broken: C-H in FC(F)c1ccncn1 458.3, O-H in O (water) 496.4
  formed: C-O in Oc1nccc(C(F)F)n1 496.2, H-H in [H][H] (hydrogen) 435.4